Calculated conformers (gas phase, atoms numbered as in the SMILES, hydrogens last, from a machine-learned potential, ±0.4 kJ/mol)

**NCNCCc1ccccc1**

conformer: shape | energy above the lowest (kJ/mol)
1: H12-N1-C2-N3 49°; N1-C2-N3-C4 78°; C2-N3-C4-C5 177°; N3-C4-C5-C6 -62°; C4-C5-C6-C7 -79° | 0.0
2: H12-N1-C2-N3 -67°; N1-C2-N3-C4 -73°; C2-N3-C4-C5 -180°; N3-C4-C5-C6 63°; C4-C5-C6-C7 -99° | 1.9
3: H12-N1-C2-N3 69°; N1-C2-N3-C4 172°; C2-N3-C4-C5 64°; N3-C4-C5-C6 57°; C4-C5-C6-C7 -103° | 2.9
4: H12-N1-C2-N3 69°; N1-C2-N3-C4 178°; C2-N3-C4-C5 178°; N3-C4-C5-C6 178°; C4-C5-C6-C7 -88° | 4.4

**NCNCO**

1: H6-N1-C2-N3 69°; N1-C2-N3-C4 75°; C2-N3-C4-O5 -63°; N3-C4-O5-H13 180°; hydrogen bond N1-H···O5 2.28 Å | 0.0
2: H6-N1-C2-N3 71°; N1-C2-N3-C4 169°; C2-N3-C4-O5 65°; N3-C4-O5-H13 -76° | 2.4
3: H6-N1-C2-N3 -69°; N1-C2-N3-C4 -69°; C2-N3-C4-O5 83°; N3-C4-O5-H13 -52°; hydrogen bond O5-H···N1 2.13 Å | 2.5
4: H6-N1-C2-N3 56°; N1-C2-N3-C4 64°; C2-N3-C4-O5 76°; N3-C4-O5-H13 47° | 2.6
5: H6-N1-C2-N3 52°; N1-C2-N3-C4 -173°; C2-N3-C4-O5 79°; N3-C4-O5-H13 49° | 4.8

**O=C(O)CNCBr**

1: O1-C2-O3-H8 -1°; O1-C2-C4-N5 -15°; C2-C4-N5-C6 164°; C4-N5-C6-Br7 -62° | 0.0
2: O1-C2-O3-H8 1°; O1-C2-C4-N5 -20°; C2-C4-N5-C6 -101°; C4-N5-C6-Br7 59° | 4.3
3: O1-C2-O3-H8 1°; O1-C2-C4-N5 8°; C2-C4-N5-C6 -71°; C4-N5-C6-Br7 -62° | 4.9
4: O1-C2-O3-H8 1°; O1-C2-C4-N5 -150°; C2-C4-N5-C6 -180°; C4-N5-C6-Br7 63° | 7.3
5: O1-C2-O3-H8 -4°; O1-C2-C4-N5 148°; C2-C4-N5-C6 -86°; C4-N5-C6-Br7 63° | 9.6

**O=C(O)CNCCc1ccccc1**

1: O1-C2-O3-H14 -179°; O1-C2-C4-N5 165°; C2-C4-N5-C6 155°; C4-N5-C6-C7 176°; N5-C6-C7-C8 -61°; hydrogen bond O3-H···N5 1.94 Å | 0.0
2: O1-C2-O3-H14 -1°; O1-C2-C4-N5 -18°; C2-C4-N5-C6 164°; C4-N5-C6-C7 -177°; N5-C6-C7-C8 64° | 1.3
3: O1-C2-O3-H14 177°; O1-C2-C4-N5 -165°; C2-C4-N5-C6 100°; C4-N5-C6-C7 -70°; N5-C6-C7-C8 -179°; hydrogen bond O3-H···N5 1.94 Å | 3.4
4: O1-C2-O3-H14 -1°; O1-C2-C4-N5 -14°; C2-C4-N5-C6 -71°; C4-N5-C6-C7 -81°; N5-C6-C7-C8 -178° | 4.4
5: O1-C2-O3-H14 -1°; O1-C2-C4-N5 -14°; C2-C4-N5-C6 -70°; C4-N5-C6-C7 -176°; N5-C6-C7-C8 69° | 4.7